A relaxed molecule, calculated positions (Å). Atoms in the order of the SMILES, hydrogens last

COC(=O)c1cc([Si](C)(C)C)no1:

atom,x (Å),y (Å),z (Å)
C1,0.108,5.407,0.243
O2,0.100,4.028,0.635
C3,0.038,3.172,-0.384
O4,-0.010,3.481,-1.548
C5,0.035,1.766,0.064
C6,-0.019,0.629,-0.671
C7,0.007,-0.415,0.302
Si8,-0.038,-2.283,0.072
C9,0.014,-3.076,1.751
C10,1.443,-2.752,-0.958
C11,-1.612,-2.695,-0.837
N12,0.071,0.095,1.514
O13,0.091,1.483,1.374
H14,0.161,5.967,1.169
H15,-0.801,5.646,-0.302
H16,0.969,5.613,-0.385
H17,-0.070,0.559,-1.742
H18,0.919,-2.789,2.288
H19,-0.839,-2.766,2.354
H20,-0.004,-4.163,1.664
H21,2.372,-2.502,-0.444
H22,1.440,-2.230,-1.916
H23,1.448,-3.823,-1.163
H24,-2.487,-2.404,-0.255
H25,-1.661,-2.179,-1.796
H26,-1.677,-3.766,-1.032

Double bond: C3=O4
Aromatic bonds: C5:C6, C5:O13, C6:C7, C7:N12, N12:O13